**Geometry (calculated, gas phase, Å, at the energy minimum)**

44
C12H20Cl2F4N2O2S2
C -2.069 -1.913 2.046
H -3.089 -0.785 0.552
H 4.756 -0.991 -3.109
F -2.769 2.754 -2.285
Cl -1.886 -2.458 -0.566
H 3.096 -1.650 -3.068
H 1.154 0.926 -0.318
O 2.923 0.958 -2.100
C -2.097 -1.205 0.702
H -1.565 1.552 -3.314
S -0.485 -2.700 2.342
H 2.737 0.319 2.207
H -2.655 -0.473 -1.996
N -2.830 1.702 1.156
O 4.720 0.195 -0.567
H 1.676 1.705 1.972
C -2.477 0.519 -1.597
H 3.105 1.488 0.948
C 0.492 -1.224 2.111
F -0.263 -0.172 -1.691
H 1.529 -1.539 2.141
C 2.313 -0.845 -0.317
H -2.286 -1.218 2.856
F -0.661 1.801 -0.867
H -2.711 2.460 0.496
H -3.266 2.098 1.977
C 3.969 -1.393 -2.475
H -1.618 0.714 2.521
C -1.089 -0.040 0.578
H 2.840 -1.516 0.362
C -2.491 1.504 -2.743
N 0.270 -0.477 0.948
C 1.476 0.207 0.423
H -3.278 0.783 -0.914
Cl 0.392 -0.234 3.740
H 1.663 -1.419 -0.974
H -0.724 1.839 1.538
S 3.555 -0.092 -1.354
C -1.130 0.508 -0.889
F -3.498 1.168 -3.591
C -1.542 1.117 1.517
H -2.820 -2.700 2.055
C 2.293 0.972 1.457
H 4.339 -2.245 -1.912
SMILES: C[C@@H](CS(C)(=O)=O)N1[C@@H](Cl)SC[C@H](Cl)[C@]1(CN)C(F)(F)CC(F)F

31
C11H15NO3S
N 1.128 -2.265 -1.962
C -1.175 1.529 -0.205
C -2.439 1.243 -0.706
H 0.405 -3.832 -1.281
C -1.514 -0.533 -2.030
S 0.523 -0.386 2.392
H -1.059 2.313 0.529
H 1.711 -0.484 -2.571
H 1.758 -1.067 0.542
H -0.380 -2.238 1.239
C -0.793 -1.367 1.738
H 2.545 2.520 0.913
O 1.245 -1.211 3.318
H -1.399 -0.777 1.057
C 0.920 -1.006 -2.046
H -3.289 1.824 -0.376
H 2.582 0.129 1.540
H -3.596 -0.024 -2.001
O -0.027 0.866 2.834
C -0.242 -0.243 -1.538
H 0.881 2.571 1.476
C 1.301 1.011 0.018
C 1.507 2.404 0.604
H 2.043 0.884 -0.777
O 0.112 -2.918 -1.248
H -1.371 -1.662 2.612
H -1.634 -1.340 -2.739
C -0.062 0.789 -0.603
C 1.644 -0.098 1.029
C -2.613 0.206 -1.615
H 1.288 3.165 -0.144
SMILES: C[C@@H](CS(C)(=O)=O)c1ccccc1/C=N\O

30
C11H13N3O2S
C 1.157 -1.304 -0.042
C -0.551 -1.096 1.770
C -1.125 -0.138 -0.334
H 1.022 2.580 -0.077
C -0.184 -0.839 0.466
H 1.988 -2.750 -1.418
H 3.007 -0.577 -0.887
H 1.668 -1.760 0.808
H 1.616 2.892 1.577
N -0.848 0.202 -1.626
C -2.353 0.225 0.251
H -3.547 0.159 2.057
C 1.242 2.135 0.891
H 1.603 0.392 -1.353
C 2.056 -0.171 -0.538
H 0.147 -1.603 2.423
H -1.569 1.130 -3.294
C -3.267 0.927 -0.564
C -1.784 0.857 -2.270
N -3.004 1.244 -1.809
C 1.009 -2.358 -1.142
H -4.230 1.228 -0.166
H 0.374 1.638 1.313
S 2.574 0.985 0.713
H 0.543 -1.931 -2.028
C -2.603 -0.115 1.600
O 2.712 0.273 1.953
O 3.686 1.713 0.173
H 0.396 -3.187 -0.792
N -1.734 -0.752 2.346
SMILES: C[C@@H](CS(C)(=O)=O)c1cncc2cncnc12

24
C7H10BrN3O2S
H -3.459 -1.587 -1.901
C -0.583 -0.791 -0.360
N 0.058 -0.402 -1.468
H 1.426 -2.068 2.104
H 0.733 2.042 -1.483
H 2.089 2.843 -0.618
C 0.894 -2.077 1.154
H 0.172 -2.891 1.173
N -0.522 -0.432 -2.654
O -0.975 1.835 0.757
C 0.192 -0.735 0.927
O 0.990 2.813 1.923
H 1.771 0.395 1.870
H 0.512 3.668 -0.761
N -1.762 -0.847 -2.796
H 1.611 -2.269 0.355
C 1.212 0.396 0.936
C 1.013 2.707 -0.670
Br -2.874 -1.855 1.012
H 1.907 0.310 0.102
C -1.886 -1.259 -0.463
C -2.445 -1.258 -1.723
H -0.523 -0.565 1.732
S 0.448 2.024 0.855
SMILES: C[C@@H](CS(C)(=O)=O)c1nnncc1Br

24
C7H10BrClN2O2S
Cl 3.419 1.311 2.506
C 2.085 0.507 1.816
H -1.846 -0.954 -1.757
H 1.102 -2.904 -0.620
C 1.918 0.172 0.487
H 0.671 0.099 3.498
O -0.356 1.530 -2.261
C 0.081 -2.537 -0.707
H -0.485 -2.869 0.161
Br 3.053 0.470 -0.942
H -0.092 1.976 0.478
H -0.365 -2.960 -1.605
N 0.719 -0.450 0.390
O -2.786 1.514 -1.722
H -1.918 -0.638 -0.013
C -1.337 -0.474 -0.920
H -1.266 3.187 -0.109
H -1.829 1.830 0.906
N 0.107 -0.544 1.586
C 0.929 0.036 2.455
S -1.427 1.257 -1.345
C -1.114 2.141 0.151
C 0.076 -1.019 -0.790
H 0.661 -0.679 -1.643
SMILES: C[C@@H](CS(C)(=O)=O)n1ncc(Cl)c1Br

34
C7H15N5O5S2
H -1.110 2.733 -0.822
C -0.660 2.001 -1.485
O 1.263 -2.768 2.294
H -0.663 -1.459 -1.697
H -1.107 1.633 1.741
N -3.003 1.255 0.064
O -4.013 -0.621 -0.150
C -2.157 0.313 -0.503
C -0.727 0.592 -0.880
H 0.373 2.269 -1.683
C 0.173 0.498 0.392
N 1.237 -0.589 3.491
H 1.198 0.596 0.033
H 2.050 -0.027 3.700
H 0.570 1.518 2.249
N 1.987 -1.628 -1.358
H 0.132 2.600 0.939
C -0.077 1.631 1.384
S 1.356 -0.598 -2.457
C 0.028 -0.868 1.067
S 1.421 -1.370 2.056
O 2.615 -0.847 1.456
O 1.988 0.677 -2.331
H 2.372 -2.449 -1.799
N -2.766 -0.828 -0.636
N -4.106 0.700 0.275
H -0.034 -1.679 0.344
O 1.328 -1.297 -3.701
C -0.355 -0.449 -1.960
H -0.842 -0.924 1.721
H 1.020 -1.243 4.230
H -1.208 2.023 -2.427
H -0.867 -0.191 -2.887
H 2.588 -1.203 -0.661
SMILES: C[C@@H](CS(N)(=O)=O)[C@@](C)(CS(N)(=O)=O)c1nnon1